# Computed bond strengths of O=Cc1ccc2cc[nH]c2c1 (isolated molecules, 298.15 K, from a machine-learned potential, ±0.5 kcal/mol)

bond: radicals formed | bond dissociation enthalpy (kcal/mol)
C-H: O=[C]c1ccc2cc[nH]c2c1 + [H] | 90.8
N-H: O=Cc1ccc2c(c1)[N]C=C2 + [H] | 94.0
C-C: [CH]=O + [c]1ccc2cc[nH]c2c1 | 101.0
C-H: O=Cc1c[c]c2cc[nH]c2c1 + [H] | 113.4
C-H: O=Cc1[c]cc2cc[nH]c2c1 + [H] | 113.7
C-H: O=Cc1[c]c2[nH]ccc2cc1 + [H] | 114.5
C-H: O=Cc1ccc2c[c][nH]c2c1 + [H] | 119.2
C-H: O=Cc1ccc2[c]c[nH]c2c1 + [H] | 120.2